## Calculated conformers of O=C(O)C[C@@H]1C=C(C(F)F)C1 (gas phase, atoms numbered as in the SMILES, hydrogens last, ±0.4 kJ/mol)

conformer: shape | ΔE (kJ/mol)
- 1: O1-C2-O3-H12 0°; O1-C2-C4-C5 2°; C2-C4-C5-C6 -68°; C6-C7-C8-F9 122° | 0.0
- 2: O1-C2-O3-H12 0°; O1-C2-C4-C5 5°; C2-C4-C5-C6 171°; C6-C7-C8-F9 122° | 1.6
- 3: O1-C2-O3-H12 1°; O1-C2-C4-C5 -87°; C2-C4-C5-C6 42°; C6-C7-C8-F9 121° | 6.5

19
O=C(O)C[C@@H]1C=C(C(F)F)C1 conformer 1, 0.0 kJ/mol
O 2.00 2.21 0.22
C 2.38 1.08 0.39
O 3.55 0.78 0.99
C 1.63 -0.17 -0.01
C 0.34 0.14 -0.74
C -0.76 0.78 0.09
C -1.59 -0.27 -0.05
C -2.96 -0.54 0.43
F -3.79 -0.78 -0.63
F -2.97 -1.67 1.19
C -0.63 -1.07 -0.90
H 3.95 1.63 1.22
H 1.44 -0.75 0.89
H 2.30 -0.77 -0.63
H 0.54 0.67 -1.67
H -0.82 1.73 0.60
H -3.38 0.27 1.01
H -0.28 -2.00 -0.45
H -0.96 -1.27 -1.92

19
O=C(O)C[C@@H]1C=C(C(F)F)C1 conformer 2, 1.6 kJ/mol
O -1.12 -0.70 2.71
C -0.48 0.31 2.57
O -0.55 1.34 3.44
C 0.49 0.58 1.46
C 0.50 -0.52 0.42
C 1.29 -0.23 -0.84
C 0.21 -0.28 -1.63
C 0.02 -0.12 -3.09
F -0.56 -1.23 -3.62
F -0.83 0.92 -3.34
C -0.76 -0.58 -0.51
H -1.18 1.08 4.12
H 1.48 0.72 1.91
H 0.23 1.54 1.01
H 0.73 -1.48 0.89
H 2.34 -0.05 -1.02
H 0.95 0.07 -3.62
H -1.50 0.19 -0.31
H -1.25 -1.55 -0.55

19
O=C(O)C[C@@H]1C=C(C(F)F)C1 conformer 3, 6.5 kJ/mol
O 1.66 2.18 0.17
C 0.83 1.86 -0.64
O 1.15 1.42 -1.88
C -0.65 1.86 -0.40
C -1.13 0.55 0.22
C -0.27 -0.06 1.30
C -0.06 -1.19 0.62
C 0.70 -2.42 0.92
F -0.12 -3.51 0.87
F 1.67 -2.63 -0.01
C -0.87 -0.77 -0.59
H 2.12 1.42 -1.92
H -1.18 2.05 -1.33
H -0.86 2.68 0.29
H -2.18 0.66 0.50
H 0.06 0.30 2.27
H 1.18 -2.40 1.90
H -0.30 -0.63 -1.51
H -1.76 -1.37 -0.79